Geometry (computed, gas phase, Å, at the energy minimum)

17
C7H8FN
C -0.021 1.653 1.086
C 0.202 1.015 -0.065
H -0.034 -1.095 0.479
H 0.395 1.482 3.165
H 0.020 2.737 1.073
H 1.557 -1.952 -1.221
H 0.416 1.636 -0.930
C -0.329 1.108 2.439
H -1.324 1.424 2.757
H -0.627 -0.084 -2.374
C 0.203 -0.434 -0.336
H 1.802 -0.260 -1.868
C -1.092 -2.074 -1.784
C 1.151 -0.965 -1.372
C -0.316 -0.868 -1.700
F -0.295 -0.273 2.496
N -1.708 -3.052 -1.845
SMILES: N#C[C@@H]1C[C@H]1/C=C\CF

16
C6H8N2
C -0.141 0.337 0.953
C 0.364 1.563 0.776
N -1.083 -3.777 -1.426
H 1.403 -1.338 -1.691
C -0.925 -2.643 -1.249
H 1.090 1.743 -0.005
C 0.224 -0.824 0.113
H 0.666 -1.666 0.631
C 0.657 -0.661 -1.307
C -0.708 -1.242 -1.016
H -0.855 0.162 1.751
N -0.014 2.704 1.475
H -1.562 -0.608 -1.196
H -0.493 2.530 2.342
H 0.664 0.330 -1.733
H 0.712 3.390 1.582
SMILES: N#C[C@@H]1C[C@H]1/C=C/N

16
C6H8N2
H -1.129 2.571 0.250
N -1.752 0.943 -2.805
H 1.450 -2.757 -0.762
H -1.544 -0.494 0.056
C 0.241 0.828 0.153
C -1.500 0.716 -1.698
H 1.756 -2.018 1.402
C 0.951 -0.107 1.059
N 0.895 -1.965 -0.492
C -0.961 1.576 0.632
H 0.698 -1.347 -1.260
H 0.836 1.348 -0.590
C 1.250 -1.365 0.705
H -1.289 1.397 1.644
H 1.245 0.240 2.039
C -1.147 0.431 -0.334
SMILES: N#C[C@@H]1C[C@H]1/C=C\N

15
C6H7NS
H 1.541 1.867 1.771
C -0.401 -2.337 0.480
H 1.011 -1.289 -1.560
C 0.786 1.661 1.027
H -0.433 -0.745 -2.539
C 0.620 0.420 0.560
C 0.004 -0.901 -1.565
C -0.913 -1.392 -0.475
C -0.375 0.034 -0.452
N 0.035 -3.083 1.250
H 1.262 -0.361 0.950
S -0.115 3.050 0.432
H 0.051 3.805 1.521
H -1.959 -1.514 -0.709
H -1.115 0.784 -0.692
SMILES: N#C[C@@H]1C[C@@H]1/C=C\S